Calculated effects of one substituent (gas phase, 298.15 K, ±2 kJ/mol):

**Bond dissociation enthalpy**

substituent: molecule, product, bond dissociation enthalpy (kJ/mol)
methylsulfonyl: CS(=O)(=O)CC(C(=O)O)S(C)(=O)=O, CS(=O)(=O)C[C](C(=O)O)S(C)(=O)=O + [H], 399
cyanomethyl: CS(=O)(=O)C(CCC#N)C(=O)O, CS(=O)(=O)[C](CCC#N)C(=O)O + [H], 403
H: CC(C(=O)O)S(C)(=O)=O, C[C](C(=O)O)S(C)(=O)=O + [H], 398
methoxycarbonyl: COC(=O)CC(C(=O)O)S(C)(=O)=O, COC(=O)C[C](C(=O)O)S(C)(=O)=O + [H], 402
cyano: CS(=O)(=O)C(CC#N)C(=O)O, CS(=O)(=O)[C](CC#N)C(=O)O + [H], 402
4-methylphenyl: Cc1ccc(CC(C(=O)O)S(C)(=O)=O)cc1, Cc1ccc(C[C](C(=O)O)S(C)(=O)=O)cc1 + [H], 390

**Proton affinity**

substituent: molecule, product, proton affinity (kJ/mol)
hydroxymethyl: CC(=O)Nc1ccc(CO)nn1, CC(=O)Nc1ccc(CO)n[nH+]1, 955
methylthio: CSc1ccc(NC(C)=O)nn1, CSc1ccc(NC(C)=O)[nH+]n1, 962
amino: CC(=O)Nc1ccc(N)nn1, CC(=O)Nc1ccc(N)n[nH+]1, 974
aminomethyl: CC(=O)Nc1ccc(CN)nn1, CC(=O)Nc1ccc(CN)n[nH+]1, 969
dimethylamino: CC(=O)Nc1ccc(N(C)C)nn1, CC(=O)Nc1ccc(N(C)C)n[nH+]1, 990
acetyl: CC(=O)Nc1ccc(C(C)=O)nn1, CC(=O)Nc1ccc(C(C)=O)n[nH+]1, 934
mercapto: CC(=O)Nc1ccc(S)nn1, CC(=O)Nc1ccc(S)n[nH+]1, 947
acetoxy: CC(=O)Nc1ccc(OC(C)=O)nn1, CC(=O)Nc1ccc(OC(C)=O)n[nH+]1, 950
methoxy: COc1ccc(NC(C)=O)nn1, COc1ccc(NC(C)=O)[nH+]n1, 963
tert-butyl: CC(=O)Nc1ccc(C(C)(C)C)nn1, CC(=O)Nc1ccc(C(C)(C)C)n[nH+]1, 969
ethyl: CCc1ccc(NC(C)=O)nn1, CCc1ccc(NC(C)=O)[nH+]n1, 964
formyl: CC(=O)Nc1ccc(C=O)nn1, CC(=O)Nc1ccc(C=O)n[nH+]1, 923
benzyl: CC(=O)Nc1ccc(Cc2ccccc2)nn1, CC(=O)Nc1ccc(Cc2ccccc2)n[nH+]1, 968
phenyl: CC(=O)Nc1ccc(-c2ccccc2)nn1, CC(=O)Nc1ccc(-c2ccccc2)n[nH+]1, 965
cyclopropyl: CC(=O)Nc1ccc(C2CC2)nn1, CC(=O)Nc1ccc(C2CC2)n[nH+]1, 967
methylsulfonyl: CC(=O)Nc1ccc(S(C)(=O)=O)nn1, CC(=O)Nc1ccc(S(C)(=O)=O)n[nH+]1, 914

fluoro: CC(=O)Oc1cc(F)ccn1, CC(=O)Oc1cc(F)cc[nH+]1, 927
ethyl: CCc1ccnc(OC(C)=O)c1, CCc1cc[nH+]c(OC(C)=O)c1, 958
phenyl: CC(=O)Oc1cc(-c2ccccc2)ccn1, CC(=O)Oc1cc(-c2ccccc2)cc[nH+]1, 961
acetoxy: CC(=O)Oc1ccnc(OC(C)=O)c1, CC(=O)Oc1cc[nH+]c(OC(C)=O)c1, 954
acetyl: CC(=O)Oc1cc(C(C)=O)ccn1, CC(=O)Oc1cc(C(C)=O)cc[nH+]1, 930
methylsulfonyl: CC(=O)Oc1cc(S(C)(=O)=O)ccn1, CC(=O)Oc1cc(S(C)(=O)=O)cc[nH+]1, 908
cyano: CC(=O)Oc1cc(C#N)ccn1, CC(=O)Oc1cc(C#N)cc[nH+]1, 897
cyclopropyl: CC(=O)Oc1cc(C2CC2)ccn1, CC(=O)Oc1cc(C2CC2)cc[nH+]1, 966
amino: CC(=O)Oc1cc(N)ccn1, CC(=O)Oc1cc(N)cc[nH+]1, 985
acetamido: CC(=O)Nc1ccnc(OC(C)=O)c1, CC(=O)Nc1cc[nH+]c(OC(C)=O)c1, 971
carbamoyl: CC(=O)Oc1cc(C(N)=O)ccn1, CC(=O)Oc1cc(C(N)=O)cc[nH+]1, 929
dimethylamino: CC(=O)Oc1cc(N(C)C)ccn1, CC(=O)Oc1cc(N(C)C)cc[nH+]1, 1004
tert-butyl: CC(=O)Oc1cc(C(C)(C)C)ccn1, CC(=O)Oc1cc(C(C)(C)C)cc[nH+]1, 964
benzyl: CC(=O)Oc1cc(Cc2ccccc2)ccn1, CC(=O)Oc1cc(Cc2ccccc2)cc[nH+]1, 962
methoxy: COc1ccnc(OC(C)=O)c1, COc1cc[nH+]c(OC(C)=O)c1, 967
carboxy: CC(=O)Oc1cc(C(=O)O)ccn1, CC(=O)Oc1cc(C(=O)O)cc[nH+]1, 925
hydroxymethyl: CC(=O)Oc1cc(CO)ccn1, CC(=O)Oc1cc(CO)cc[nH+]1, 960
trifluoromethyl: CC(=O)Oc1cc(C(F)(F)F)ccn1, CC(=O)Oc1cc(C(F)(F)F)cc[nH+]1, 909
formyl: CC(=O)Oc1cc(C=O)ccn1, CC(=O)Oc1cc(C=O)cc[nH+]1, 918
bromo: CC(=O)Oc1cc(Br)ccn1, CC(=O)Oc1cc(Br)cc[nH+]1, 930